# Horse cut from potassium bromide, K26Br26, computed

Root-mean-square spreads of the atoms along three axes (Å): as cut 8.3 × 3.8 × 2.4, relaxed 5.2 × 3.8 × 2.3

Energy released: 16.2 eV, ±2%

As cut (Å):
Br (-16.00, 0.02, 6.41); K (-12.80, -0.02, 0.02); Br (-12.81, 0.01, 3.22); K (-9.62, -3.21, -6.41); Br (-9.57, -3.24, -3.20); K (-9.58, -3.23, -0.01); Br (-9.55, -3.19, 3.19); Br (-9.58, 0.02, -6.42); K (-9.61, -0.02, -3.19); Br (-9.59, -0.01, 0.01); K (-9.59, -0.03, 3.17); K (-9.60, 3.20, -6.41); Br (-9.62, 3.20, -3.21); K (-9.59, 3.17, -0.01); Br (-9.62, 3.16, 3.18); Br (-6.39, -3.22, 0.02); K (-6.41, 0.00, 0.01); Br (-6.43, 0.03, 3.20); Br (-6.42, 3.18, 0.00); K (-3.24, -3.23, -0.00); Br (-3.19, -0.01, -0.01); K (-3.19, -0.01, 3.17); K (-3.20, 3.16, -0.03); Br (0.01, -3.19, 0.04); K (-0.00, -0.00, -0.02); Br (0.03, -0.01, 3.20); Br (0.00, 3.20, -0.02); K (3.22, -3.20, -0.02); Br (3.21, 0.01, 0.02); K (3.19, 0.00, 3.19); K (3.20, 3.21, 0.01); Br (6.38, -3.22, -6.39); K (6.41, -3.20, -3.20); Br (6.43, -3.21, -0.02); K (6.42, -0.02, 0.00); Br (6.41, -0.00, 3.21); Br (6.40, 3.22, -6.41); K (6.42, 3.22, -3.19); Br (6.43, 3.17, -0.01); K (6.43, 3.20, 3.23); K (9.62, -3.16, -6.39); Br (9.61, -3.16, -3.23); K (9.58, -3.20, -0.00); Br (9.61, 0.02, -0.03); K (9.58, -0.01, 3.20); Br (9.56, -0.02, 6.41); K (9.61, -0.03, 9.59); K (9.62, 3.19, -6.40); Br (9.59, 3.18, -3.20); K (9.58, 3.19, 0.01); K (12.80, -0.01, 6.39); Br (12.81, 0.02, 9.62)

Relaxed (Å):
Br (-7.92, 3.48, 3.31); K (-7.78, 1.69, 0.79); Br (-2.09, 3.22, 4.83); K (-5.00, -2.85, -4.95); Br (-8.12, -2.48, -5.06); K (-8.17, -1.83, -1.93); Br (-8.10, -1.44, 1.14); Br (-1.70, -3.14, -4.92); K (-7.78, 0.56, -5.43); Br (-7.62, 1.31, -2.47); K (-5.30, 2.21, 4.54); K (-1.63, -0.07, -5.48); Br (-4.66, 0.30, -5.53); K (-4.53, 0.53, -2.25); Br (-4.58, 1.25, 0.77); Br (-5.04, -2.60, -1.76); K (-5.09, -1.86, 1.54); Br (-4.11, -0.81, 4.48); Br (-1.16, -0.12, -2.24); K (-2.07, -3.44, -1.75); Br (-1.84, -3.00, 1.49); K (-1.52, -2.44, 4.62); K (-2.27, 0.96, 2.68); Br (1.04, -4.07, -1.19); K (1.01, -4.58, 1.99); Br (1.05, -4.14, 5.07); Br (0.66, -0.12, 3.26); K (4.09, -3.22, -1.29); Br (3.61, -2.51, 1.76); K (2.95, -1.72, 4.75); K (0.51, -1.25, 0.26); Br (4.13, -3.17, -4.38); K (1.16, -2.15, -3.77); Br (3.02, -0.18, -1.58); K (3.49, 0.70, 1.51); Br (4.18, 1.40, 4.66); Br (1.50, 0.73, -5.62); K (1.03, 2.19, -2.21); Br (1.60, 3.21, 0.86); K (0.88, 2.96, 3.99); K (4.17, -0.95, -6.44); Br (5.93, 1.52, -5.81); K (5.45, 1.56, -2.71); Br (6.05, 2.42, 0.41); K (7.00, 2.20, 3.38); Br (8.10, 3.28, 6.01); K (5.40, 2.40, 7.45); K (3.40, 3.19, -6.09); Br (3.47, 4.09, -3.12); K (4.05, 4.77, -0.17); K (9.33, 2.96, 8.82); Br (6.83, 1.98, 10.07)

---

# Mushroom cut from calcium oxide, Ca19O19, heated, 1.5 ps at each temperature

| temperature (K) | bonds left from before heating | pieces | outcome |
| --- | --- | --- | --- |
| 300 | 94% | 1 | bends but holds |
| 700 | 92% | 1 | bends but holds |
| 1100 | 92% | 1 | bends but holds |
| 1600 | 87% | 1 | bends but holds |
| 2200 | 79% | 1 | rearranges |

Relaxed (Å):
O (-2.59, -2.24, 7.31); Ca (-2.43, -2.20, 9.43); Ca (-2.46, -0.02, 7.20); O (-2.34, -0.14, 9.38); O (-1.54, 1.48, 5.78); O (0.20, -4.61, 7.27); Ca (0.08, -4.58, 9.41); O (0.16, -1.67, 0.03); Ca (-0.00, -2.00, 2.22); O (0.11, -2.11, 4.45); Ca (-0.64, -2.70, 6.50); O (-0.13, -2.48, 9.95); Ca (0.12, 0.46, 0.23); O (0.12, 0.26, 2.41); Ca (-0.17, 0.17, 4.68); O (0.04, -0.38, 7.20); Ca (-0.18, -0.10, 9.60); Ca (-0.03, 2.11, 7.18); O (0.16, 2.12, 9.35); Ca (2.29, -4.68, 7.30); O (2.21, -4.55, 9.43); Ca (2.29, -1.71, 0.02); O (2.34, -1.96, 2.21); Ca (2.31, -2.16, 4.43); O (3.05, -2.73, 6.50); Ca (2.43, -2.48, 10.03); O (2.28, 0.43, 0.25); Ca (2.33, 0.31, 2.44); O (2.53, 0.12, 4.76); Ca (2.20, -0.46, 7.22); O (2.45, -0.09, 9.62); O (2.35, 2.03, 7.24); Ca (2.17, 2.15, 9.41); Ca (4.98, -2.22, 7.30); O (4.62, -2.16, 9.39); O (4.76, -0.02, 7.26); Ca (4.63, -0.10, 9.45); Ca (3.87, 1.44, 5.88)

---

# Snowman cut from cubic boron nitride, B16H36N16, heated, 1.5 ps at each temperature

| temperature (K) | bonds left from before heating | pieces | outcome |
| --- | --- | --- | --- |
| 300 | 100% | 1 | holds its shape |
| 700 | 99% | 1 | holds its shape |
| 1100 | 99% | 1 | holds its shape |
| 1600 | 99% | 1 | holds its shape |
| 2200 | 84% | 3 | loses a piece |

Pieces at the end of 2200 K: B9H19N9, B5H12N6 and B2H5N

---

# Tree cut from different solids and heated, 1.5 ps at each temperature

| cut from | atoms | 300 K | 700 K | 1100 K | 1600 K | 2200 K |
| --- | --- | --- | --- | --- | --- | --- |
| germanium | Ge10H18 | holds its shape | holds its shape | holds its shape | holds its shape | bends but holds |
| copper | Cu24 | bends but holds | bends but holds | rearranges | loses its order | loses its order |
| silicon | H18Si12 | holds its shape | holds its shape | holds its shape | holds its shape | holds its shape |
| lithium fluoride | Li10F10 | loses its shape without heat | loses its shape without heat | loses its shape without heat | loses its shape without heat | loses its shape without heat |
| cubic boron nitride | B9H24N9 | holds its shape | holds its shape | holds its shape | holds its shape | loses a piece |
| calcium oxide | Ca12O12 | bends but holds | bends but holds | bends but holds | bends but holds | bends but holds |
| silver | Ag22 | bends but holds | bends but holds | bends but holds | loses its order | loses its order |
| potassium bromide | K12Br12 | loses its shape without heat | loses its shape without heat | loses its shape without heat | loses its shape without heat | loses its shape without heat |
| table salt | Na11Cl11 | bends but holds | bends but holds | rearranges | loses its order | loses its order |
| diamond | C17H22 | holds its shape | holds its shape | holds its shape | holds its shape | holds its shape |
| silicon carbide | C9H28Si8 | bends but holds | bends but holds | bends but holds | bends but holds | bends but holds |
| magnesium oxide | Mg12O12 | loses its shape without heat | loses its shape without heat | loses its shape without heat | loses its shape without heat | loses its shape without heat |